**Conformers, computed (isolated molecules, atoms numbered as in the SMILES, hydrogens last, from a machine-learned potential, ±0.1 kcal/mol)**

C#CNC[C@]1(C)CCC[C@H](NO)[C@@H]1C:

conformer	shape	ΔE (kcal/mol)
1	C2-N3-C4-C5 -162°; N3-C4-C5-C6 -64°; C9-C10-N11-O12 76°; C10-N11-O12-H30 -126°; C4 on C5 equatorial; C6 on C5 axial; N11 on C10 equatorial; C14 on C13 axial	0.00
2	C2-N3-C4-C5 167°; N3-C4-C5-C6 -63°; C9-C10-N11-O12 75°; C10-N11-O12-H30 -126°; C4 on C5 equatorial; C6 on C5 axial; N11 on C10 equatorial; C14 on C13 axial	0.46
3	C2-N3-C4-C5 164°; N3-C4-C5-C6 55°; C9-C10-N11-O12 165°; C10-N11-O12-H30 126°; C4 on C5 equatorial; C6 on C5 axial; N11 on C10 equatorial; C14 on C13 axial	0.61
4	C2-N3-C4-C5 104°; N3-C4-C5-C6 58°; C9-C10-N11-O12 164°; C10-N11-O12-H30 126°; C4 on C5 equatorial; C6 on C5 axial; N11 on C10 equatorial; C14 on C13 axial	1.05
5	C2-N3-C4-C5 -83°; N3-C4-C5-C6 -55°; C9-C10-N11-O12 -175°; C10-N11-O12-H30 -126°; C4 on C5 equatorial; C6 on C5 axial; N11 on C10 equatorial; C14 on C13 axial	1.11

C#CNC[C@]1(C)CCC[C@@H](NO)[C@@H]1C:

conformer	shape	ΔE (kcal/mol)
1	C2-N3-C4-C5 -86°; N3-C4-C5-C6 62°; C9-C10-N11-O12 76°; C10-N11-O12-H30 -125°; C4 on C5 axial; C6 on C5 equatorial; N11 on C10 equatorial; C14 on C13 equatorial	0.00
2	C2-N3-C4-C5 -163°; N3-C4-C5-C6 66°; C9-C10-N11-O12 -57°; C10-N11-O12-H30 -125°; C4 on C5 axial; C6 on C5 equatorial; N11 on C10 equatorial; C14 on C13 equatorial	0.03
3	C2-N3-C4-C5 100°; N3-C4-C5-C6 60°; C9-C10-N11-O12 -144°; C10-N11-O12-H30 -126°; C4 on C5 axial; C6 on C5 equatorial; N11 on C10 equatorial; C14 on C13 equatorial	0.59
4	C2-N3-C4-C5 171°; N3-C4-C5-C6 -63°; C9-C10-N11-O12 -169°; C10-N11-O12-H30 -124°; C4 on C5 equatorial; C6 on C5 axial; N11 on C10 axial; C14 on C13 axial	0.86
5	C2-N3-C4-C5 -163°; N3-C4-C5-C6 65°; C9-C10-N11-O12 -143°; C10-N11-O12-H30 -126°; C4 on C5 axial; C6 on C5 equatorial; N11 on C10 equatorial; C14 on C13 equatorial	0.87

C#CNC[C@]1(C)CCC[C@H]1NN:

conformer	shape	ΔE (kcal/mol)
1	C2-N3-C4-C5 171°; N3-C4-C5-C6 -52°; C9-C10-N11-N12 -160°; C10-N11-N12-H28 78°	0.00
2	C2-N3-C4-C5 -167°; N3-C4-C5-C6 -59°; C9-C10-N11-N12 -65°; C10-N11-N12-H28 157°	1.56
3	C2-N3-C4-C5 -172°; N3-C4-C5-C6 -51°; C9-C10-N11-N12 -151°; C10-N11-N12-H28 38°; hydrogen bond N12-H···N3 2.24 Å	1.68
4	C2-N3-C4-C5 100°; N3-C4-C5-C6 -178°; C9-C10-N11-N12 -75°; C10-N11-N12-H28 -82°	2.07
5	C2-N3-C4-C5 -156°; N3-C4-C5-C6 -173°; C9-C10-N11-N12 -67°; C10-N11-N12-H28 -159°	2.29